Relaxed molecules, computed positions (Å). Atoms in the order of the SMILES, hydrogens last

CC(=O)C(=O)C(=O)C1CC1

atom  x (Å)   y (Å)   z (Å)
C1    3.095   1.549   0.390
C2    1.764   1.383   -0.270
O3    1.204   2.218   -0.941
C4    1.099   0.008   -0.178
O5    1.714   -1.007  -0.404
C6    -0.379  -0.007  0.209
O7    -0.755  0.830   1.001
C8    -1.216  -1.083  -0.341
C9    -2.366  -1.563  0.521
C10   -2.654  -0.706  -0.652
H11   3.499   2.530   0.162
H12   2.976   1.430   1.467
H13   3.768   0.764   0.050
H14   -0.720  -1.794  -0.980
H15   -2.597  -2.615  0.464
H16   -2.434  -1.107  1.497
H17   -2.912  0.326   -0.463
H18   -3.086  -1.154  -1.532

Bonds of each atom but hydrogen, with their lengths:
C1: C2 1.495, H11 1.085, H12 1.090, H13 1.088
C2: C1 1.495, O3 1.209, C4 1.530
O3: C2 1.209
C4: C2 1.530, O5 1.208, C6 1.528
O5: C4 1.208
C6: C4 1.528, O7 1.212, C8 1.470
O7: C6 1.212
C8: C6 1.470, C9 1.515, C10 1.519, H14 1.077
C9: C8 1.515, C10 1.481, H15 1.079, H16 1.079
C10: C8 1.519, C9 1.481, H17 1.080, H18 1.078

Double bonds: C2=O3, C4=O5, C6=O7

CN(C)BC[S@](C)=O

atom  x (Å)   y (Å)   z (Å)
C1    0.078   -2.955  -0.422
N2    0.082   -1.573  0.022
C3    -0.819  -1.353  1.142
B4    0.853   -0.606  -0.599
C5    0.890   0.913   -0.135
S6    -0.461  1.829   -0.905
C7    -0.061  3.439   -0.216
O8    -1.711  1.397   -0.228
H9    0.756   -3.072  -1.262
H10   0.394   -3.616  0.387
H11   -0.927  -3.253  -0.729
H12   -0.843  -0.307  1.420
H13   -1.833  -1.638  0.860
H14   -0.514  -1.965  1.995
H15   1.506   -0.947  -1.539
H16   1.812   1.391   -0.473
H17   0.783   1.068   0.940
H18   -0.064  3.359   0.870
H19   0.912   3.761   -0.585
H20   -0.834  4.128   -0.546

Bonds of each atom but hydrogen, with their lengths:
C1: N2 1.452, H9 1.086, H10 1.091, H11 1.092
N2: C1 1.452, C3 1.454, B4 1.384
C3: N2 1.454, H12 1.083, H13 1.090, H14 1.093
B4: N2 1.384, C5 1.589, H15 1.194
C5: B4 1.589, S6 1.805, H16 1.092, H17 1.091
S6: C5 1.805, C7 1.796, O8 1.486
C7: S6 1.796, H18 1.089, H19 1.089, H20 1.087
O8: S6 1.486

Double bond: S6=O8

Nc1ccc([C@H]2C=CCC[C@@H]2S)cc1

atom  x (Å)   y (Å)   z (Å)
N1    3.392   3.285   0.758
C2    2.522   2.204   0.592
C3    1.187   2.298   0.993
C4    0.311   1.244   0.776
C5    0.731   0.068   0.150
C6    -0.241  -1.056  -0.117
C7    -0.990  -1.440  1.138
C8    -2.289  -1.744  1.170
C9    -3.159  -1.776  -0.052
C10   -2.331  -1.746  -1.331
C11   -1.235  -0.692  -1.228
S12   -0.442  -0.556  -2.857
C13   2.064   -0.015  -0.245
C14   2.951   1.033   -0.031
H15   4.363   3.029   0.802
H16   3.145   3.898   1.518
H17   0.836   3.201   1.476
H18   -0.716  1.334   1.106
H19   0.337   -1.918  -0.463
H20   -0.415  -1.451  2.055
H21   -2.750  -1.987  2.120
H22   -3.849  -0.927  -0.031
H23   -3.783  -2.671  -0.034
H24   -1.863  -2.720  -1.494
H25   -2.968  -1.543  -2.192
H26   -1.690  0.273   -0.991
H27   0.483   0.346   -2.506
H28   2.416   -0.916  -0.734
H29   3.982   0.943   -0.350

Bonds of each atom but hydrogen, with their lengths:
N1: C2 1.398, H15 1.005, H16 1.007
C2: N1 1.398, C3 1.397, C14 1.394
C3: C2 1.397, C4 1.388, H17 1.083
C4: C3 1.388, C5 1.397, H18 1.082
C5: C4 1.397, C6 1.510, C13 1.393
C6: C5 1.510, C7 1.511, C11 1.535, H19 1.094
C7: C6 1.511, C8 1.334, H20 1.082
C8: C7 1.334, C9 1.500, H21 1.084
C9: C8 1.500, C10 1.524, H22 1.094, H23 1.091
C10: C9 1.524, C11 1.524, H24 1.093, H25 1.090
C11: C6 1.535, C10 1.524, S12 1.817, H26 1.093
S12: C11 1.817, H27 1.339
C13: C5 1.393, C14 1.390, H28 1.084
C14: C2 1.394, C13 1.390, H29 1.083

Double bond: C7=C8
Aromatic bonds: C2:C3, C2:C14, C3:C4, C4:C5, C5:C13, C13:C14

Cc1ccc(-c2ccc(CO)[nH]2)cc1

atom  x (Å)   y (Å)   z (Å)
C1    -2.755  -0.173  3.935
C2    -1.853  -0.009  2.745
C3    -1.068  -1.060  2.278
C4    -0.241  -0.903  1.171
C5    -0.183  0.312   0.487
C6    0.678   0.491   -0.679
C7    1.244   1.629   -1.217
C8    1.990   1.239   -2.360
C9    1.867   -0.126  -2.488
C10   2.403   -1.067  -3.505
O11   1.377   -1.815  -4.153
N12   1.083   -0.566  -1.454
C13   -0.973  1.368   0.953
C14   -1.785  1.210   2.064
H15   -2.600  0.630   4.655
H16   -2.573  -1.120  4.437
H17   -3.803  -0.148  3.636
H18   -1.091  -2.011  2.794
H19   0.387   -1.729  0.862
H20   1.153   2.623   -0.813
H21   2.566   1.876   -3.007
H22   3.049   -1.817  -3.049
H23   3.001   -0.503  -4.224
H24   0.749   -1.186  -4.515
H25   0.720   -1.500  -1.386
H26   -0.954  2.314   0.429
H27   -2.387  2.043   2.406

Bonds of each atom but hydrogen, with their lengths:
C1: C2 1.502, H15 1.090, H16 1.087, H17 1.090
C2: C1 1.502, C3 1.392, C14 1.398
C3: C2 1.392, C4 1.391, H18 1.082
C4: C3 1.391, C5 1.396, H19 1.083
C5: C4 1.396, C6 1.460, C13 1.399
C6: C5 1.460, C7 1.380, N12 1.372
C7: C6 1.380, C8 1.420, H20 1.077
C8: C7 1.420, C9 1.376, H21 1.075
C9: C8 1.376, C10 1.486, N12 1.370
C10: C9 1.486, O11 1.426, H22 1.090, H23 1.092
O11: C10 1.426, H24 0.960
N12: C6 1.372, C9 1.370, H25 1.004
C13: C5 1.399, C14 1.385, H26 1.082
C14: C2 1.398, C13 1.385, H27 1.083

Aromatic bonds: C2:C3, C2:C14, C3:C4, C4:C5, C5:C13, C6:C7, C6:N12, C7:C8, C8:C9, C9:N12, C13:C14

C=CCNC(=S)N[S@](C)=O

atom  x (Å)   y (Å)   z (Å)
C1    0.767   -1.153  -2.669
C2    1.842   -0.446  -2.323
C3    2.014   0.358   -1.073
N4    0.917   0.172   -0.152
C5    0.617   1.046   0.815
S6    1.429   2.446   1.152
N7    -0.486  0.657   1.584
S8    -1.824  -0.053  0.771
C9    -2.835  -0.085  2.247
O10   -1.447  -1.447  0.487
H11   -0.120  -1.212  -2.053
H12   0.750   -1.698  -3.600
H13   2.697   -0.425  -2.987
H14   2.081   1.421   -1.306
H15   2.959   0.096   -0.589
H16   0.467   -0.734  -0.119
H17   -0.724  1.365   2.266
H18   -3.750  -0.603  1.974
H19   -3.064  0.931   2.561
H20   -2.296  -0.636  3.014

Bonds of each atom but hydrogen, with their lengths:
C1: C2 1.332, H11 1.082, H12 1.079
C2: C1 1.332, C3 1.496, H13 1.083
C3: C2 1.496, N4 1.444, H14 1.090, H15 1.094
N4: C3 1.444, C5 1.338, H16 1.012
C5: N4 1.338, S6 1.653, N7 1.400
S6: C5 1.653
N7: C5 1.400, S8 1.719, H17 1.011
S8: N7 1.719, C9 1.789, O10 1.472
C9: S8 1.789, H18 1.086, H19 1.088, H20 1.087
O10: S8 1.472

Double bonds: C1=C2, C5=S6, S8=O10

O=C(O)OCc1ccc([N+](=O)[O-])cc1

atom  x (Å)   y (Å)   z (Å)
O1    0.893   -2.476  -1.745
C2    1.844   -2.268  -1.041
O3    3.119   -2.273  -1.445
O4    1.822   -2.004  0.261
C5    0.499   -1.905  0.829
C6    -0.093  -0.547  0.587
C7    0.318   0.534   1.369
C8    -0.204  1.801   1.155
C9    -1.146  1.961   0.151
N10   -1.712  3.298   -0.079
O11   -1.310  4.211   0.626
O12   -2.551  3.413   -0.960
C13   -1.574  0.910   -0.644
C14   -1.037  -0.350  -0.420
H15   3.096   -2.474  -2.386
H16   -0.128  -2.688  0.410
H17   0.654   -2.080  1.889
H18   1.052   0.383   2.148
H19   0.097   2.651   1.746
H20   -2.306  1.087   -1.416
H21   -1.335  -1.185  -1.037

Bonds of each atom but hydrogen, with their lengths:
O1: C2 1.201
C2: O1 1.201, O3 1.337, O4 1.329
O3: C2 1.337, H15 0.963
O4: C2 1.329, C5 1.443
C5: O4 1.443, C6 1.501, H16 1.087, H17 1.085
C6: C5 1.501, C7 1.396, C14 1.394
C7: C6 1.396, C8 1.387, H18 1.081
C8: C7 1.387, C9 1.386, H19 1.078
C9: C8 1.386, N10 1.470, C13 1.386
N10: C9 1.470, O11 1.222, O12 1.222
O11: N10 1.222
O12: N10 1.222
C13: C9 1.386, C14 1.388, H20 1.078
C14: C6 1.394, C13 1.388, H21 1.080

Double bonds: O1=C2, N10=O11
Aromatic bonds: C6:C7, C6:C14, C7:C8, C8:C9, C9:C13, C13:C14